Geometry (computed, isolated molecules, Å, at the energy minimum)

**COC(=O)C#Cc1nc(CC(=O)c2ncno2)ns1, C10H6N4O4S**

25
C10H6N4O4S
N 3.922 -4.828 1.449
C 0.546 -1.645 2.146
C 2.789 -5.244 1.941
H -2.149 4.488 -4.856
C -2.101 3.664 -2.370
H -3.139 3.081 -5.341
O -2.420 2.970 -3.464
S -0.483 2.051 2.241
N -0.367 0.095 0.657
O -2.199 4.857 -2.250
C 0.058 -0.259 1.902
N 0.060 0.638 2.867
C -1.614 2.790 -1.320
N 1.840 -4.268 2.106
C -0.703 1.365 0.685
O 3.717 -3.463 1.269
C 1.951 -1.822 1.611
H 2.635 -6.278 2.191
C 2.474 -3.220 1.678
C -2.910 3.778 -4.545
C -1.193 2.106 -0.418
H -0.105 -2.378 1.672
H 0.558 -1.862 3.214
H -3.800 4.318 -4.233
O 2.632 -0.933 1.170

Rotational constants (GHz): 0.729, 0.113, 0.102

**COC(=O)/C(=C/C#N)c1cc(C[C@H](O)[C@H]2NCCO2)ccc1OC, C17H20N2O5**

44
C17H20N2O5
H -0.119 -2.412 0.186
C 1.929 0.388 -2.641
C -3.516 -4.596 1.594
H -1.729 1.503 2.094
C -0.323 0.239 1.096
H -3.247 -5.147 2.496
C -0.804 -1.045 1.716
H -2.598 -6.234 0.446
O 3.583 2.628 -0.498
C 0.240 4.895 -0.727
H 2.664 0.353 -3.433
H -1.028 3.561 0.971
C 0.831 -0.525 -2.703
C 3.240 2.190 -1.709
C -2.786 -5.163 0.379
H 1.205 -0.704 -0.082
H 4.480 4.399 -1.092
H -1.561 -1.707 -1.173
C 1.089 1.369 -0.532
H -4.599 -4.597 1.493
C -1.617 -3.387 1.306
C -1.058 -2.127 0.666
O -1.971 -1.646 -0.305
H 0.422 5.220 0.298
H -1.016 -3.659 2.180
O 0.865 3.652 -0.985
H -0.074 -1.425 2.436
H 4.849 3.792 0.549
H -1.730 -0.863 2.262
O -1.540 -4.473 0.368
N -0.059 -1.266 -2.729
C 0.703 0.226 0.154
H -3.435 -2.668 0.973
O 3.832 2.455 -2.725
C 2.051 1.280 -1.641
C -0.528 2.635 0.733
H 5.583 3.027 -0.890
H 0.686 5.602 -1.419
C -0.921 1.460 1.375
C 4.702 3.522 -0.490
C 0.465 2.590 -0.237
H -0.834 4.838 -0.907
N -2.996 -3.233 1.695
H -3.328 -4.949 -0.545

Rotational constants (GHz): 0.507, 0.116, 0.105

**COC(=O)/C(=C/C#N)c1cc(C[C@H](O)[C@@H]2NCCO2)ccc1OC, C17H20N2O5**

44
C17H20N2O5
C 2.208 3.187 -3.232
C -2.614 -3.239 0.670
C 0.446 0.880 0.554
O -3.871 0.181 2.043
C -2.859 0.347 1.062
C -2.249 -1.002 0.724
H -2.347 2.285 1.768
C 1.450 1.060 -0.393
H -1.798 3.146 -0.536
N 4.370 3.384 -0.300
C -1.809 -2.931 1.941
O 3.619 -1.889 0.106
H 4.795 0.195 -0.126
H -1.952 -3.542 -0.141
C -0.735 1.615 0.524
C -1.818 1.362 1.535
H 1.591 -3.481 0.542
N -3.237 -1.965 0.321
H -1.379 0.987 2.461
H 0.587 0.144 1.337
C 1.395 -3.129 -0.468
H 3.124 3.132 -3.811
H 2.122 -3.568 -1.145
H -0.071 3.477 -2.237
O 2.240 2.076 -2.353
C 0.086 2.745 -1.460
H -3.434 -0.196 2.814
H -2.362 -3.191 2.845
H -1.491 -0.905 -0.057
H -0.842 -3.434 1.962
C 3.931 0.838 -0.225
O -1.612 -1.516 1.915
H -3.360 -4.015 0.812
C 2.672 -1.206 -0.196
H -3.363 0.719 0.169
C -0.894 2.552 -0.492
O 1.472 -1.700 -0.516
C 1.257 1.992 -1.424
C 2.705 0.291 -0.280
C 4.158 2.245 -0.270
H 2.188 4.121 -2.670
H 0.385 -3.374 -0.775
H -4.056 -1.817 0.902
H 1.350 3.136 -3.904

Rotational constants (GHz): 0.363, 0.166, 0.131